Calculated positions (Å) and forces (kcal/mol/Å, ±0.2), distorted molecules. Atoms in the order of the SMILES, hydrogens last

## O=[N+]([O-])C/N=C/C1CC1

Energy above the relaxed shape: 25.8 kcal/mol

17
positions, forces
O 0.731 -2.674 2.978 6.3 23.5 -44.3
N 0.836 -2.044 1.894 -7.3 -13.1 24.1
O 0.996 -2.521 0.786 2.1 -7.3 8.0
C 0.760 -0.530 1.961 -106.7 -31.1 10.2
N -0.060 -0.047 0.765 -27.1 -93.7 157.5
C 0.630 0.606 0.049 47.6 86.3 -174.2
C -0.031 1.066 -1.288 65.4 16.2 17.6
C -0.958 0.081 -1.986 17.6 80.8 -23.7
C -1.482 1.286 -1.271 -26.6 16.1 -10.4
H 0.167 -0.402 2.914 22.8 8.8 -25.5
H 1.747 -0.225 1.990 43.9 22.7 1.2
H 1.708 0.784 0.064 0.5 1.1 14.3
H 0.662 1.744 -1.924 -34.3 -29.1 24.3
H -0.900 0.158 -3.041 -2.4 -3.7 -17.3
H -1.078 -0.838 -1.595 -8.6 -64.5 33.0
H -1.863 2.147 -1.818 2.2 -9.7 -3.8
H -2.037 1.114 -0.369 4.6 -3.1 9.2

## CP(C)[C@H]1C(=O)NC(=O)[C@H]1F

Energy above the relaxed shape: 172.2 kcal/mol

20
positions, forces
C -1.612 -0.257 0.570 11.3 10.5 244.6
P -0.438 0.970 1.246 46.4 -22.5 11.0
C 0.537 -0.273 2.455 -91.1 517.1 338.1
C 0.812 0.660 -0.177 24.3 7.2 58.4
C 0.929 -0.712 -0.576 185.3 -176.4 185.5
O 1.752 -1.639 0.146 -100.1 110.8 -82.2
N 0.339 -1.120 -1.629 -53.7 34.4 -120.7
C -0.057 0.110 -2.344 -82.4 -51.2 -65.9
O -0.754 0.177 -3.404 77.8 -5.9 99.1
C 0.366 1.201 -1.373 -51.1 93.5 -166.8
F -0.828 1.966 -1.270 22.2 5.6 0.1
H -1.227 -1.182 0.596 28.3 -77.4 -13.0
H -2.093 0.062 -0.153 -96.6 62.2 -169.1
H -2.445 -0.272 1.460 39.2 -2.3 -44.3
H -0.170 -0.325 3.295 5.3 -8.1 -4.7
H 1.448 0.020 2.841 41.6 20.9 6.2
H 0.535 -0.898 1.989 10.2 -516.8 -358.3
H 1.773 1.079 0.071 7.0 -5.2 13.2
H 0.443 -2.023 -2.104 0.1 12.5 17.9
H 1.093 1.765 -2.128 -24.0 -8.8 51.1

## COCCSSCC(N)=O

Energy above the relaxed shape: 150.2 kcal/mol

21
positions, forces
C 2.188 -0.285 0.810 3.1 3.9 -294.1
O 1.215 0.742 0.342 34.5 -86.3 11.2
C 1.277 0.634 -1.054 -112.8 81.9 -65.9
C 1.000 -0.610 -1.993 -216.7 157.8 29.4
S -0.674 -1.547 -1.157 24.3 28.0 -33.8
S -2.165 -0.133 -1.534 15.0 -16.8 12.3
C -2.120 0.765 0.006 -119.8 57.2 47.4
C -2.405 -0.048 1.345 31.6 11.4 -75.0
N -1.160 -0.301 1.836 -110.7 -148.5 137.5
O -3.520 -0.458 1.621 37.0 2.6 14.1
H 2.086 -1.413 0.434 -7.0 63.0 17.5
H 3.142 0.249 0.317 -29.8 -47.1 13.6
H 2.442 -0.199 1.667 41.5 19.2 258.4
H 2.092 1.085 -1.604 24.5 12.2 20.7
H 0.330 1.494 -1.218 57.4 -58.1 -14.0
H 0.552 -0.219 -3.020 34.3 -22.9 51.2
H 1.635 -1.289 -1.951 134.6 -139.9 -5.1
H -1.285 1.418 0.099 16.2 8.2 0.5
H -3.226 1.562 0.131 74.8 -50.0 -26.4
H -1.242 -1.251 2.670 17.0 95.2 -72.6
H -0.305 0.074 1.641 50.9 29.1 -26.9

## C=CCC/C(CCO)=N\O

Energy above the relaxed shape: 4.7 kcal/mol

23
positions, forces
C -1.318 0.953 -3.626 6.3 -1.7 -20.8
C -0.648 0.078 -2.902 -9.0 -0.4 37.8
C -0.771 -0.007 -1.396 6.4 -21.8 -14.3
C 0.572 0.291 -0.736 4.5 32.7 14.7
C 0.496 0.116 0.762 -13.0 -1.7 -2.3
C 0.907 -1.206 1.330 -21.1 8.2 18.9
C 0.534 -1.389 2.803 56.4 -4.8 1.4
O 1.275 -0.493 3.633 -13.4 17.5 -6.9
N -0.012 0.968 1.574 9.6 -2.0 -12.2
O -0.383 2.149 0.896 4.8 -14.2 -11.3
H -1.985 1.675 -3.222 -10.0 7.7 9.8
H -1.179 0.967 -4.691 -0.5 2.2 -6.9
H 0.038 -0.603 -3.338 11.1 -11.7 -12.9
H -1.100 -1.021 -1.085 2.8 9.7 -6.1
H -1.522 0.683 -1.077 -8.7 11.1 8.9
H 1.340 -0.382 -1.089 4.4 -2.2 -7.5
H 0.853 1.353 -0.961 -2.4 -23.3 2.3
H 1.964 -1.305 1.198 16.6 -5.5 -0.6
H 0.412 -1.979 0.763 -2.5 -9.2 -9.6
H 0.854 -2.376 3.149 -2.0 0.2 -5.7
H -0.497 -1.317 2.977 -36.2 7.1 1.5
H 0.963 0.403 3.384 6.1 -18.2 5.2
H -0.672 2.661 1.627 -10.3 20.3 16.4

## C#CCc1ccc(C(F)(F)F)cc1

Energy above the relaxed shape: 6.8 kcal/mol

20
positions, forces
C -3.052 -1.664 2.140 -14.6 1.5 15.9
C -2.468 -1.752 1.094 4.4 -1.2 -4.5
C -1.710 -1.851 -0.150 -12.9 -31.0 -20.5
C -0.642 -0.813 -0.237 35.4 7.1 -0.4
C -0.921 0.442 -0.793 11.6 -2.9 6.8
C 0.070 1.414 -0.858 25.1 -15.2 8.1
C 1.376 1.104 -0.384 -21.1 40.1 -14.4
C 2.485 2.141 -0.488 -65.8 21.7 16.4
F 3.103 2.054 -1.631 20.6 2.6 -20.3
F 3.327 2.063 0.505 27.1 -9.0 13.6
F 1.953 3.416 -0.389 8.1 -20.9 -10.9
C 1.650 -0.102 0.185 5.1 -22.3 7.2
C 0.678 -1.082 0.241 -47.7 11.4 -8.2
H -3.646 -1.590 3.033 8.5 -0.6 -8.9
H -1.237 -2.886 -0.198 -15.7 28.3 -2.1
H -2.440 -1.742 -1.022 23.4 -5.8 24.0
H -1.914 0.661 -1.151 -3.2 0.5 -0.9
H -0.134 2.388 -1.258 -0.7 4.9 -2.8
H 2.618 -0.299 0.608 6.0 -0.5 0.0
H 0.842 -2.022 0.726 6.4 -8.7 2.1

## O=C(O)C/C=C/c1cccc(-c2ccco2)c1

Energy above the relaxed shape: 219.1 kcal/mol

29
positions, forces
O 1.626 3.410 4.087 53.2 32.4 -107.9
C 2.216 3.704 2.970 -59.6 29.6 153.3
O 2.775 4.861 2.696 -22.0 71.0 83.2
C 2.583 2.929 1.931 -97.5 -164.7 -160.5
C 1.512 1.560 1.848 148.1 223.9 -60.3
C 0.937 1.341 0.800 -123.1 -88.9 -212.7
C 0.015 0.121 0.727 10.9 -13.8 -87.3
C -0.461 -0.466 1.812 -134.4 -162.1 -258.4
C -1.454 -1.568 1.529 32.3 -33.6 34.7
C -1.545 -2.218 0.325 -45.7 19.5 -39.8
C -1.144 -1.484 -0.871 -73.8 -134.2 7.5
C -1.503 -1.929 -2.198 -25.0 -63.3 10.2
C -2.295 -3.110 -2.559 120.9 172.1 -131.6
C -2.173 -2.970 -4.071 16.5 -22.1 25.4
C -1.207 -2.048 -4.389 -14.6 98.4 2.6
O -0.891 -1.275 -3.209 -24.3 -62.2 -12.0
C -0.371 -0.549 -0.585 188.3 261.3 -14.7
H 2.550 5.334 3.566 17.0 1.3 -37.5
H 2.449 3.225 0.835 11.0 17.9 43.6
H 3.528 2.560 2.050 58.2 -22.3 8.3
H 1.612 1.223 2.674 1.0 -119.5 228.4
H 1.008 1.787 -0.276 5.9 -2.6 54.7
H -0.279 -0.127 2.602 50.3 105.8 281.5
H -1.989 -2.175 2.284 16.3 23.2 6.5
H -2.196 -3.101 0.075 14.6 20.5 25.5
H -2.870 -3.741 -2.080 -59.1 -64.4 59.6
H -2.622 -3.591 -4.839 -0.8 0.3 8.2
H -1.006 -1.221 -5.213 -11.3 -66.1 24.2
H 0.313 0.239 -1.632 -53.4 -57.2 65.3

## Nc1ccc(CN(C=O)Cc2ccco2)cc1

Energy above the relaxed shape: 15.6 kcal/mol

31
positions, forces
N 4.145 -0.506 2.578 -0.7 0.6 1.0
C 2.915 -0.710 1.947 -9.6 -1.4 -3.1
C 1.754 -0.897 2.705 -57.7 -8.0 4.1
C 0.417 -1.059 2.155 214.3 36.1 -138.8
C 0.413 -1.001 0.693 -25.4 -5.8 47.6
C -0.933 -1.142 0.036 -0.3 -0.3 -5.7
N -1.809 -0.021 0.343 -0.7 -0.2 0.3
C -2.892 -0.194 1.140 1.0 -0.6 -0.7
O -3.221 -1.242 1.662 0.2 0.7 0.1
C -1.448 1.286 -0.165 -0.8 -0.1 -0.3
C -1.442 1.340 -1.651 -0.1 -0.2 0.0
C -0.459 1.532 -2.565 -0.1 0.2 0.0
C -1.083 1.445 -3.853 0.0 0.0 0.1
C -2.393 1.201 -3.614 -0.1 -0.1 -0.4
O -2.634 1.134 -2.277 0.4 0.2 0.4
C 1.570 -0.811 -0.055 -2.9 -0.6 9.7
C 2.809 -0.666 0.558 1.4 0.0 0.9
H 4.203 -0.899 3.502 0.1 -0.3 0.2
H 4.943 -0.766 2.021 -0.4 -0.3 -0.1
H 1.823 -0.930 3.785 5.4 0.5 1.9
H -0.366 -1.193 2.682 -122.2 -21.0 82.5
H -0.815 -1.207 -1.047 -1.1 -0.1 -1.1
H -1.451 -2.033 0.385 0.4 0.4 -0.3
H -3.463 0.737 1.274 -0.2 0.1 0.2
H -2.158 2.009 0.238 0.0 0.0 0.0
H -0.452 1.559 0.186 0.5 0.2 0.2
H 0.579 1.712 -2.345 -0.1 0.0 0.0
H -0.619 1.544 -4.817 0.0 0.1 -0.2
H -3.245 1.056 -4.251 0.2 0.1 0.1
H 1.505 -0.776 -1.136 -1.6 -0.4 1.4
H 3.698 -0.515 -0.041 0.0 0.0 -0.1

## CC(C)[C@H]1COC(=O)[C@@H]1C

Energy above the relaxed shape: 33.5 kcal/mol

24
positions, forces
C -0.470 -0.115 -2.478 17.3 -26.1 14.9
C -0.770 0.116 -0.886 -42.7 -34.8 -120.8
C -1.842 -0.956 -0.545 31.1 79.0 104.0
C 0.486 0.070 -0.173 9.7 6.9 48.8
C 1.459 1.218 -0.601 13.5 -115.9 14.3
O 2.176 1.475 0.556 41.4 28.5 15.5
C 1.561 1.117 1.681 -2.6 -16.1 53.3
O 2.053 1.279 2.796 -22.5 -2.1 -53.4
C 0.239 0.376 1.320 95.9 -66.1 22.4
C 0.125 -0.885 2.288 -11.5 23.0 -5.2
H 0.265 0.610 -2.900 -10.2 -12.8 10.0
H -0.063 -1.182 -2.612 -9.3 35.4 2.8
H -1.372 -0.053 -3.099 1.3 1.6 8.4
H -1.215 1.098 -0.960 -3.0 10.6 20.9
H -2.657 -0.900 -1.153 -46.9 2.1 -42.6
H -1.398 -1.893 -0.535 14.1 -42.5 1.9
H -2.231 -0.671 0.544 15.3 -23.1 -48.2
H 0.986 -0.935 -0.187 -8.1 20.3 -9.7
H 0.943 2.027 -0.907 -35.0 63.7 -27.6
H 2.118 0.772 -1.358 0.7 18.1 2.9
H -0.525 1.002 1.542 -59.4 46.1 5.1
H 0.946 -1.603 2.112 -10.1 9.2 3.1
H 0.130 -0.528 3.343 7.0 -6.0 -18.1
H -0.858 -1.370 2.144 14.0 1.1 -2.5